Computed tautomeric equilibria (isolated molecules, 298.15 K, machine-learned potential, ±0.4 kcal/mol):

tautomer A,tautomer B,ΔH (A to B) (kcal/mol),ΔG (A to B) (kcal/mol),B at equilibrium (%)
N=CC(O)C(O)OCF,NCC(O)C(=O)OCF,-15.8,-16.4,>99
NCC(O)=C(O)OCF,NCC(O)C(=O)OCF,-21.1,-21.4,>99
NCC(=O)C(O)OCF,NCC(O)C(=O)OCF,-10.8,-10.3,>99
NC=C(O)C(O)OCF,NCC(O)C(=O)OCF,-18.8,-18.8,>99
N=CC(O)C(O)OCO,NCC(O)C(=O)OCO,-20.5,-20.4,>99
NCC(=O)C(O)OCO,NCC(O)C(=O)OCO,-15.4,-14.4,>99
NCC(O)=C(O)OCO,NCC(O)C(=O)OCO,-24.5,-24.5,>99
NC=C(O)C(O)OCO,NCC(O)C(=O)OCO,-22.3,-21.9,>99
NCCOC(O)C(=O)S,NCCOC(=O)C(O)S,-7.7,-8.7,>99
NCCOC(O)C(O)=S,NCCOC(=O)C(O)S,-12.3,-12.7,>99
NCCOC(O)=C(O)S,NCCOC(=O)C(O)S,-23.3,-24.4,>99
NCOC(O)=C(O)Br,NCOC(=O)C(O)Br,-30.1,-30.5,>99
NCOC(O)C(=O)Br,NCOC(=O)C(O)Br,-11.9,-11.4,>99
NCOC(O)C(=O)CN,NCOC(=O)C(O)CN,-16.0,-14.8,>99
N=CC(O)C(O)OCN,NCOC(=O)C(O)CN,-22.8,-22.3,>99
NC=C(O)C(O)OCN,NCOC(=O)C(O)CN,-22.9,-23.0,>99
NCOC(O)=C(O)CN,NCOC(=O)C(O)CN,-25.2,-25.1,>99
NCOC(O)C(O)=CO,NCOC(=O)C(O)CO,-24.6,-24.6,>99
NCOC(O)=C(O)CO,NCOC(=O)C(O)CO,-29.4,-29.4,>99
NCOC(O)C(O)C=O,NCOC(=O)C(O)CO,-19.0,-18.4,>99
NCOC(O)C(=O)CO,NCOC(=O)C(O)CO,-15.6,-15.0,>99
OC(F)=C(O)OCBr,O=C(OCBr)C(O)F,-29.7,-29.3,>99
O=C(F)C(O)OCBr,O=C(OCBr)C(O)F,-3.6,-3.6,>99
OC(=S)C(O)OCBr,O=C(OCBr)C(O)S,-8.3,-9.1,>99
O=C(S)C(O)OCBr,O=C(OCBr)C(O)S,-3.8,-4.2,>99
OC(S)=C(O)OCBr,O=C(OCBr)C(O)S,-21.8,-21.8,>99
OCCOC(O)=C(O)O,O=C(OCCO)C(O)O,-28.0,-28.4,>99
O=C(O)C(O)OCCO,O=C(OCCO)C(O)O,0.5,0.3,36
OC(O)=C(O)OCCl,O=C(OCCl)C(O)O,-24.8,-24.3,>99
O=C(O)C(O)OCCl,O=C(OCCl)C(O)O,4.3,3.9,<1
O=C(S)C(O)OCCl,O=C(OCCl)C(O)S,-4.1,-4.5,>99
OC(=S)C(O)OCCl,O=C(OCCl)C(O)S,-8.5,-9.3,>99
OC(S)=C(O)OCCl,O=C(OCCl)C(O)S,-23.7,-23.7,>99
OC(O)=C(O)OCF,O=C(OCF)C(O)O,-25.0,-25.1,>99
O=C(O)C(O)OCF,O=C(OCF)C(O)O,3.5,3.1,<1